Conformers (calculated, gas phase, atoms numbered as in the SMILES, hydrogens last, from a machine-learned potential, ±0.1 kcal/mol)

CC(=O)/C=C(\CC(C)=O)C1CC1:

conformer	shape	relative energy (kcal/mol)
1	C1-C2-C4-C5 174°; C4-C5-C6-C7 73°; C5-C6-C7-C8 -158°; C4-C5-C10-C11 -23°	0.00
2	C1-C2-C4-C5 -175°; C4-C5-C6-C7 -75°; C5-C6-C7-C8 156°; C4-C5-C10-C11 -94°	0.75
3	C1-C2-C4-C5 -165°; C4-C5-C6-C7 -106°; C5-C6-C7-C8 85°; C4-C5-C10-C11 -43°	1.18
4	C1-C2-C4-C5 -163°; C4-C5-C6-C7 -106°; C5-C6-C7-C8 70°; C4-C5-C10-C11 17°	1.22

O=C1N[C@H](B(O)O)[C@@H]1CF:

conformer	shape	relative energy (kcal/mol)
1	N3-C4-B5-O6 -149°; C4-B5-O6-H13 9°; C4-B5-O7-H14 178°; C4-C8-C9-F10 73°	0.00
2	N3-C4-B5-O6 5°; C4-B5-O6-H13 -10°; C4-B5-O7-H14 179°; C4-C8-C9-F10 -45°	0.49
3	N3-C4-B5-O6 -27°; C4-B5-O6-H13 -178°; C4-B5-O7-H14 175°; C4-C8-C9-F10 67°	4.75